Heats of reaction, calculated (isolated molecules, 298.15 K, machine-learned potential, ±0.03 eV)

reaction	heat of reaction (eV)	ΔG (eV)
NCNC(=S)NC(=O)O + CN → CNC(=O)NC(=S)NCN + O	-0.179	-0.199
NCNC(=S)NC(=O)O + O → NCNC(N)=S + O=C(O)O	0.272	0.229
NCNC(=S)NC(=O)O + CO → COC(=O)NC(=S)NCN + O	-0.218	-0.169
NCNC(=S)NC(=O)O + ClCl → NC(Cl)NC(=S)NC(=O)O + Cl	-1.282	-1.265
O=CNC(=S)NC=O + OO → O=CNC(=S)NC(=O)O + O	-3.602	-3.521
O=CNC(=S)NC=O + O → NC(=S)NC=O + O=CO	-0.183	-0.231
O=[N+]([O-])NC(=S)NCF + ClCl → O=[N+]([O-])NC(=S)NC(F)Cl + Cl	-1.216	-1.187
OCNC(=S)NCF → O=CNC(=S)NCF + [H][H]	0.367	-0.010
OCNC(=S)NCF + ClCl → OC(Cl)NC(=S)NCF + Cl	-1.197	-1.180
OCNC(=S)NCF + ClCl → OCNC(=S)NC(F)Cl + Cl	-1.191	-1.173
OCNC(=S)NCl + ClCl → OC(Cl)NC(=S)NCl + Cl	-1.242	-1.206
OCNC(=S)NCl → O=CNC(=S)NCl + [H][H]	0.497	0.128
ONC(=S)NC1CO1 + ClCl → ONC(=S)NC1(Cl)CO1 + Cl	-1.239	-1.197
ONC(=S)NC1CO1 + O → OCC(O)NC(=S)NO	-1.292	-0.796
ONC(=S)NC1CO1 + ClCl → ONC(=S)NC1OC1Cl + Cl	-1.354	-1.315